**Computed reaction enthalpies from bond strengths (isolated molecules, 298.15 K, bond dissociation enthalpies in kJ/mol, ±1.8 kJ/mol)**

CCC(O)CN + N (ammonia) → NO (hydroxylamine) + CCCCN
Broken: O-C in CCC(O)CN 413, N-H in N (ammonia) 449
Formed: O-N in NO (hydroxylamine) 266, C-H in CCCCN 415
ΔH = 862 - 681 = 181 kJ/mol